## Bird cut from zinc oxide, Zn12O12, computed

Root-mean-square spreads of the atoms along three axes (Å): as cut 3.3 × 2.3 × 1.2, relaxed 4.1 × 3.1 × 1.6

Energy released: 15.4 eV, ±2%

As cut (Å):
Zn (-4.54, 0.03, -0.01); O (-3.43, -1.14, -1.14); O (-3.41, 1.13, 1.15); Zn (-2.27, -6.83, 0.02); Zn (-2.30, -2.27, 0.02); Zn (-2.24, -0.00, -2.28); Zn (-2.27, 4.54, 2.26); O (-1.16, -5.72, 1.13); O (-1.10, -3.40, -1.12); O (-1.09, -1.15, 1.12); O (-1.13, 1.12, -1.15); O (-1.15, 3.40, 1.12); O (-1.14, 5.70, 3.41); Zn (0.01, -4.56, 0.00); Zn (0.02, -0.00, 0.02); Zn (-0.01, 2.28, 2.30); Zn (0.02, 6.82, 2.30); O (1.13, -1.17, -1.14); O (1.15, 1.13, 1.11); Zn (2.27, -2.27, 0.00); Zn (2.28, -0.01, -2.27); O (3.39, -1.13, 1.17); O (3.44, 1.16, -1.14); Zn (4.55, 0.02, 0.02)

Relaxed (Å):
Zn -3.94 -1.22 2.77
O -3.97 -0.76 0.86
O -4.82 -1.03 4.32
Zn -3.23 -8.63 -1.53
Zn -3.50 -2.61 0.38
Zn -2.09 -0.25 0.91
Zn -0.80 5.32 -2.26
O -2.47 -7.13 -0.91
O -3.87 -3.93 -0.73
O -2.38 -1.99 1.90
O -0.84 0.90 0.45
O 0.81 5.01 -1.63
O -2.39 5.68 -2.88
Zn -3.18 -5.54 -0.80
Zn 0.91 0.78 0.79
Zn 1.40 3.63 -0.75
Zn -2.83 6.80 -4.21
O 2.47 -0.01 1.46
O 2.06 2.27 0.14
Zn 3.55 -1.18 2.24
Zn 3.65 1.55 0.77
O 5.25 -1.53 2.67
O 5.45 1.52 1.03
Zn 5.79 0.01 1.90

---

## Chair cut from lithium fluoride, Li19F19

Root-mean-square spreads of the atoms along three axes (Å): as cut 2.8 × 2.6 × 2.0, relaxed 2.7 × 1.6 × 1.5

Energy released: 19.5 eV, ±2%